**Calculated conformers of CS(=O)(=O)CNC(=O)OCC#N (isolated molecules, atoms numbered as in the SMILES, hydrogens last, from a machine-learned potential, ±0.004 eV)**

{"conformer": "1", "shape": "C1-S2-C5-N6 -68°; S2-C5-N6-C7 95°; C5-N6-C7-O8 10°; N6-C7-O9-C10 174°; C7-O9-C10-C11 -74°", "energy_above_the_lowest_ev": 0.000}
{"conformer": "2", "shape": "C1-S2-C5-N6 -70°; S2-C5-N6-C7 97°; C5-N6-C7-O8 5°; N6-C7-O9-C10 -175°; C7-O9-C10-C11 80°", "energy_above_the_lowest_ev": 0.036}
{"conformer": "3", "shape": "C1-S2-C5-N6 -69°; S2-C5-N6-C7 98°; C5-N6-C7-O8 5°; N6-C7-O9-C10 -178°; C7-O9-C10-C11 179°", "energy_above_the_lowest_ev": 0.051}